# Reaction thermochemistry, computed (isolated molecules, 298.15 K, ±0.8 kcal/mol)

reaction: ΔH (kcal/mol)
- CC(=O)Oc1ccc(Cl)cc1 + O[N+](=O)[O-] = CC(=O)Oc1ccc(Cl)c([N+](=O)[O-])c1 + O: -22.8
- CC(=O)Oc1ccc(S(C)(=O)=O)cc1 + O[N+](=O)[O-] = CC(=O)Oc1ccc(S(C)(=O)=O)c([N+](=O)[O-])c1 + O: -22.0
- CC(=O)Oc1ccc(S)cc1 + ClCl = O=C(CCl)Oc1ccc(S)cc1 + Cl: -22.7
- CC(=O)c1ccc(-c2ccc(F)cc2)cc1 + O = CC(O)(O)c1ccc(-c2ccc(F)cc2)cc1: -3.0
- CC(=O)c1ccc(C(=O)O)cc1 + O = CC(O)(O)c1ccc(C(=O)O)cc1: -3.8
- CC(=O)c1ccc(C(=O)OO)cc1 + CSC = CC(=O)c1ccc(C(=O)O)cc1 + CS(C)=O: -48.5